Calculated positions (pm), relaxed molecules. Atoms in the order of the SMILES, hydrogens last

atom,x (pm),y (pm),z (pm)
C1,-153.5,-355.5,23.3
O2,-27.3,-347.5,-40.3
C3,71.2,-291.0,42.1
N4,51.2,-150.7,67.2
C5,-3.4,-104.2,182.8
O6,-34.0,-176.4,276.0
C7,-22.5,47.0,191.9
C8,1.1,125.4,66.1
C9,124.1,185.8,40.3
C10,147.7,254.3,-78.1
C11,47.8,264.5,-175.0
N12,72.7,327.8,-296.8
C13,-75.8,204.5,-150.0
C14,-98.2,136.4,-31.3
H15,-220.0,-407.1,-45.3
H16,-193.7,-256.3,44.8
H17,-146.5,-411.0,117.1
H18,165.1,-304.6,-10.9
H19,74.4,-340.4,139.2
H20,66.8,-85.0,-7.3
H21,-124.1,61.4,228.9
H22,44.1,80.6,271.4
H23,203.0,179.3,114.2
H24,244.1,300.2,-95.7
H25,-9.5,362.5,-343.3
H26,145.1,397.6,-293.4
H27,-154.5,211.3,-224.2
H28,-195.0,90.9,-13.9

Bonds of each atom but hydrogen, with their lengths:
C1: O2 141.5, H15 108.6, H16 109.2, H17 109.2
O2: C1 141.5, C3 140.3
C3: O2 140.3, N4 143.9, H18 108.7, H19 109.0
N4: C3 143.9, C5 136.0, H20 100.5
C5: N4 136.0, O6 121.8, C7 152.7
O6: C5 121.8
C7: C5 152.7, C8 150.1, H21 109.1, H22 109.0
C8: C7 150.1, C9 139.4, C14 139.5
C9: C8 139.4, C10 138.8, H23 108.3
C10: C9 138.8, C11 139.5, H24 108.2
C11: C10 139.5, N12 139.5, C13 139.6
N12: C11 139.5, H25 100.6, H26 100.6
C13: C11 139.6, C14 138.7, H27 108.4
C14: C8 139.5, C13 138.7, H28 108.4

Double bond: C5=O6
Aromatic bonds: C8:C9, C8:C14, C9:C10, C10:C11, C11:C13, C13:C14

SMILES: COCNC(=O)Cc1ccc(N)cc1

atom,x (pm),y (pm),z (pm)
C1,453.1,-25.5,-78.9
O2,338.7,-69.9,-147.9
C3,220.3,-31.3,-81.1
C4,104.6,-84.3,-162.6
C5,-28.2,-48.1,-103.1
N6,-36.2,20.2,3.1
C7,-169.1,51.8,53.6
C8,-160.0,130.2,183.6
C9,-92.6,47.4,292.2
C10,-298.9,175.0,227.1
O11,-141.3,-90.3,-166.6
C12,-130.0,-166.4,-286.1
H13,454.2,83.5,-70.2
H14,457.6,-68.4,21.8
H15,540.0,-57.9,-135.4
H16,214.6,77.7,-72.4
H17,218.0,-72.2,20.3
H18,112.0,-45.1,-264.3
H19,113.7,-192.8,-170.6
H20,-224.4,109.7,-21.1
H21,-226.4,-40.1,70.2
H22,-98.6,218.5,164.1
H23,-82.2,104.9,384.4
H24,-152.5,-41.1,314.6
H25,6.1,14.7,260.2
H26,-294.3,233.3,319.1
H27,-346.7,236.2,150.6
H28,-362.7,88.5,245.8
H29,-77.0,-260.0,-269.1
H30,-231.8,-188.1,-316.6
H31,-80.3,-110.1,-364.8

Bonds of each atom but hydrogen, with their lengths:
C1: O2 140.8, H13 109.4, H14 109.5, H15 108.6
O2: C1 140.8, C3 141.3
C3: O2 141.3, C4 151.1, H16 109.5, H17 109.4
C4: C3 151.1, C5 150.0, H18 109.2, H19 109.2
C5: C4 150.0, N6 126.5, O11 136.4
N6: C5 126.5, C7 145.6
C7: N6 145.6, C8 152.1, H20 109.5, H21 109.6
C8: C7 152.1, C9 152.3, C10 152.3, H22 109.3
C9: C8 152.3, H23 109.2, H24 109.2, H25 108.8
C10: C8 152.3, H26 109.0, H27 109.0, H28 109.1
O11: C5 136.4, C12 142.1
C12: O11 142.1, H29 108.9, H30 108.5, H31 108.8

Double bond: C5=N6

C5=N6 Z: O11 and C7 on the same side

SMILES: COCC/C(=N/CC(C)C)OC

atom,x (pm),y (pm),z (pm)
C1,-414.9,-133.1,-406.4
C2,-301.7,-140.1,-336.6
C3,-197.7,-31.7,-333.0
C4,-181.9,25.2,-195.3
C5,-67.9,22.8,-124.6
C6,-54.9,78.0,8.4
C7,59.8,77.2,79.3
C8,70.8,133.3,212.3
C9,182.0,134.2,287.9
C10,313.8,73.2,249.5
C11,319.3,-75.7,282.0
O12,298.0,-102.0,419.7
H13,-437.7,-46.6,-467.3
H14,-487.2,-213.2,-404.7
H15,-281.6,-227.5,-275.6
H16,-101.5,-71.2,-366.4
H17,-226.9,47.2,-402.8
H18,-270.4,70.0,-151.0
H19,20.6,-22.3,-168.4
H20,-143.8,122.3,52.4
H21,147.8,32.5,34.7
H22,-19.3,178.5,252.5
H23,176.0,179.5,386.1
H24,333.0,86.1,142.8
H25,394.2,123.5,303.3
H26,418.0,-115.6,259.1
H27,245.8,-129.3,221.0
H28,208.3,-75.1,440.6

Bonds of each atom but hydrogen, with their lengths:
C1: C2 133.2, H13 108.2, H14 107.9
C2: C1 133.2, C3 150.3, H15 108.5
C3: C2 150.3, C4 149.8, H16 109.2, H17 109.3
C4: C3 149.8, C5 134.2, H18 108.6
C5: C4 134.2, C6 144.6, H19 108.6
C6: C5 144.6, C7 134.8, H20 108.6
C7: C6 134.8, C8 144.8, H21 108.3
C8: C7 144.8, C9 134.5, H22 108.5
C9: C8 134.5, C10 150.2, H23 108.3
C10: C9 150.2, C11 152.5, H24 109.2, H25 109.0
C11: C10 152.5, O12 141.8, H26 108.9, H27 109.5
O12: C11 141.8, H28 96.0

Double bonds: C1=C2, C4=C5, C6=C7, C8=C9

C4=C5 E: C3 and C6 on opposite sides
C6=C7 E: C5 and C8 on opposite sides
C8=C9 Z: C7 and C10 on the same side

SMILES: C=CC/C=C/C=C/C=C\CCO

atom,x (pm),y (pm),z (pm)
C1,-246.1,-122.7,-78.0
C2,-196.2,-72.7,-190.8
C3,-83.3,26.2,-200.5
C4,-39.6,82.3,-69.1
C5,83.4,70.6,-19.0
O6,182.0,3.3,-85.6
C7,128.5,131.1,110.6
O8,208.5,39.7,183.7
C9,132.1,-68.1,235.0
H10,-327.2,-194.0,-79.8
H11,-206.8,-94.1,18.7
H12,-238.2,-104.9,-285.4
H13,1.7,-21.5,-249.8
H14,-114.8,107.4,-266.8
H15,-111.8,136.9,-9.9
H16,252.8,-11.5,-21.9
H17,193.0,216.9,91.5
H18,42.1,163.9,169.0
H19,83.7,-124.6,155.1
H20,200.7,-132.7,288.8
H21,55.3,-31.4,303.7

Bonds of each atom but hydrogen, with their lengths:
C1: C2 133.1, H10 108.0, H11 108.2
C2: C1 133.1, C3 150.4, H12 108.4
C3: C2 150.4, C4 149.4, H13 109.2, H14 109.5
C4: C3 149.4, C5 133.3, H15 108.2
C5: C4 133.3, O6 136.7, C7 150.0
O6: C5 136.7, H16 96.4
C7: C5 150.0, O8 141.8, H17 109.0, H18 109.3
O8: C7 141.8, C9 141.7
C9: O8 141.7, H19 109.2, H20 108.5, H21 109.4

Double bonds: C1=C2, C4=C5

C4=C5 Z: C3 and O6 on the same side

SMILES: C=CC/C=C(\O)COC

atom,x (pm),y (pm),z (pm)
C1,-45.5,-3.3,-314.0
C2,-109.2,13.8,-197.3
C3,-39.6,9.7,-70.4
C4,-95.4,16.5,52.6
C5,-239.4,20.4,81.5
C6,-330.7,-56.7,22.0
C7,-7.4,25.9,172.1
O8,-53.2,41.7,283.8
C9,136.5,16.6,152.5
C10,256.5,8.2,141.6
C11,401.4,-2.0,130.5
H12,60.7,-23.8,-317.1
H13,-98.1,2.1,-408.1
H14,-215.6,33.3,-196.2
H15,68.6,4.8,-75.7
H16,-269.4,87.2,161.2
H17,-303.2,-130.1,-52.5
H18,-435.0,-49.7,49.1
H19,449.2,81.5,181.3
H20,432.7,-1.6,26.3
H21,436.2,-94.3,176.6

Bonds of each atom but hydrogen, with their lengths:
C1: C2 134.0, H12 108.2, H13 107.9
C2: C1 134.0, C3 144.8, H14 108.2
C3: C2 144.8, C4 135.2, H15 108.4
C4: C3 135.2, C5 146.9, C7 148.7
C5: C4 146.9, C6 133.5, H16 108.2
C6: C5 133.5, H17 108.1, H18 108.0
C7: C4 148.7, O8 121.8, C9 145.5
O8: C7 121.8
C9: C7 145.5, C10 120.8
C10: C9 120.8, C11 145.7
C11: C10 145.7, H19 108.8, H20 108.8, H21 108.9

Double bonds: C1=C2, C3=C4, C5=C6, C7=O8
Triple bond: C9#C10

C3=C4 E: C2 and C7 on opposite sides

SMILES: C=C/C=C(\C=C)C(=O)C#CC

atom,x (pm),y (pm),z (pm)
C1,-59.1,-68.4,-184.4
C2,-89.3,-77.5,-35.3
C3,-176.6,-199.6,-7.8
C4,36.2,-86.2,51.7
C5,124.3,37.3,64.9
O6,224.8,14.3,161.9
O7,182.6,66.3,-58.8
C8,49.8,157.9,117.9
C9,-18.7,250.0,28.1
O10,109.5,283.0,83.7
H11,-151.9,-65.2,-241.5
H12,-3.2,-156.5,-216.7
H13,0.5,19.0,-209.1
H14,-145.8,11.2,-5.5
H15,-204.6,-206.0,97.3
H16,-123.1,-291.1,-34.2
H17,-267.9,-196.3,-67.2
H18,7.1,-113.0,153.4
H19,100.0,-167.2,14.9
H20,282.1,-54.5,126.7
H21,223.9,153.0,-48.2
H22,17.8,149.9,221.1
H23,-100.8,309.5,65.7
H24,-17.5,230.0,-78.2

Bonds of each atom but hydrogen, with their lengths:
C1: C2 152.4, H11 109.0, H12 109.2, H13 108.6
C2: C1 152.4, C3 152.6, C4 153.0, H14 109.3
C3: C2 152.6, H15 109.0, H16 109.2, H17 109.0
C4: C2 153.0, C5 152.3, H18 109.1, H19 109.5
C5: C4 152.3, O6 141.6, O7 139.8, C8 151.3
O6: C5 141.6, H20 96.2
O7: C5 139.8, H21 96.6
C8: C5 151.3, C9 145.7, O10 142.8, H22 108.3
C9: C8 145.7, O10 143.6, H23 108.1, H24 108.2
O10: C8 142.8, C9 143.6

SMILES: CC(C)CC(O)(O)[C@@H]1CO1

atom,x (pm),y (pm),z (pm)
C1,-141.1,42.3,93.3
N2,-56.7,70.6,-21.7
C3,-128.6,152.7,-117.7
C4,-12.6,-53.1,-82.9
C5,92.4,-123.9,-0.4
O6,98.9,-244.8,5.0
C7,195.6,-39.8,71.1
O8,289.6,-120.3,136.2
H9,-87.1,-18.5,165.7
H10,-169.4,135.6,141.5
H11,-232.6,-11.7,64.8
H12,-159.3,245.5,-69.9
H13,-63.5,176.8,-201.5
H14,-218.5,102.4,-156.4
H15,-94.4,-123.9,-102.5
H16,34.5,-29.8,-178.9
H17,243.4,24.9,-3.3
H18,144.9,26.5,141.6
H19,264.2,-211.4,116.2

Bonds of each atom but hydrogen, with their lengths:
C1: N2 145.4, H9 108.9, H10 108.8, H11 110.0
N2: C1 145.4, C3 145.3, C4 144.9
C3: N2 145.3, H12 108.8, H13 108.8, H14 110.0
C4: N2 144.9, C5 151.1, H15 109.9, H16 109.4
C5: C4 151.1, O6 121.2, C7 151.1
O6: C5 121.2
C7: C5 151.1, O8 139.8, H17 109.6, H18 109.3
O8: C7 139.8, H19 96.7

Double bond: C5=O6

SMILES: CN(C)CC(=O)CO